A relaxed molecule: calculated positions (Å); atoms in no particular order

C1: at (1.854, 0.039, 0.157)
H2: at (-4.067, -1.139, 1.012)
C3: at (0.119, 0.070, -1.627)
H4: at (2.218, 0.549, -1.856)
H5: at (1.376, 2.538, 1.136)
P6: at (-2.524, -0.753, -0.801)
H7: at (-0.977, -2.428, 0.157)
C8: at (2.752, 0.819, 1.060)
H9: at (-3.517, 0.541, 0.977)
C10: at (-3.199, -0.495, 0.879)
H11: at (0.240, -0.998, -1.803)
C12: at (-1.748, -2.413, -0.612)
O13: at (3.343, 2.001, 0.527)
H14: at (-1.323, -2.742, -1.557)
H15: at (-2.539, -3.114, -0.343)
H16: at (1.312, 1.762, -0.989)
H17: at (2.650, 2.502, 2.469)
O18: at (-0.926, 1.171, 0.209)
C19: at (1.411, 0.689, -1.132)
O20: at (1.503, -1.075, 0.480)
C21: at (-1.003, 0.293, -0.629)
H22: at (-0.192, 0.519, -2.572)
C23: at (2.317, 2.149, 1.503)
H24: at (3.380, 0.223, 1.710)
H25: at (-2.458, -0.709, 1.649)

Bonds of each atom but hydrogen, with their lengths:
C1: C8 1.493, C19 1.510, O20 1.212
C3: H11 1.089, C19 1.516, C21 1.518, H22 1.091
P6: C10 1.829, C12 1.842, C21 1.854
C8: C1 1.493, O13 1.425, C23 1.468, H24 1.083
C10: H2 1.089, P6 1.829, H9 1.088, H25 1.090
C12: P6 1.842, H7 1.089, H14 1.087, H15 1.091
O13: C8 1.425, C23 1.424
O18: C21 1.216
C19: C1 1.510, C3 1.516, H4 1.093, H16 1.087
O20: C1 1.212
C21: C3 1.518, P6 1.854, O18 1.216
C23: H5 1.082, C8 1.468, O13 1.424, H17 1.081

Double bonds: C1=O20, O18=C21

SMILES: CP(C)C(=O)CCC(=O)[C@@H]1CO1

Atoms in the order of the SMILES: C10, P6, C12, C21, O18, C3, C19, C1, O20, C8, C23, O13